Electron affinities of radicals (computed, gas phase, 298.15 K, from a machine-learned potential, ±0.5 kcal/mol):

| radical | anion | electron affinity (kcal/mol) |
| --- | --- | --- |
| C[N]C(N)=O | C[N-]C(N)=O | 53.8 |
| CNC([NH])=O | CNC([NH-])=O | 57.5 |
| COC[N]C(=O)NCN | COC[N-]C(=O)NCN | 63.1 |
| COCNC(=O)[N]CN | COCNC(=O)[N-]CN | 60.9 |
| COCNC(=O)NC[NH] | COCNC(=O)NC[NH-] | 36.3 |
| COC[N]C(=O)NCO | COC[N-]C(=O)NCO | 68.7 |
| COCNC(=O)[N]CO | COCNC(=O)[N-]CO | 68.2 |
| COCNC(=O)NC[O] | COCNC(=O)NC[O-] | 64.9 |
| COC[N]C(N)=O | COC[N-]C(N)=O | 61.9 |
| COCNC([NH])=O | COCNC([NH-])=O | 65.0 |
| CO[N]C(=O)NB(O)O | CO[N-]C(=O)NB(O)O | 58.1 |
| CONC(=O)[N]B(O)O | CONC(=O)[N-]B(O)O | 82.5 |
| CONC(=O)NB([O])O | CONC(=O)NB([O-])O | 90.4 |
| CO[N]C(=O)NBr | CO[N-]C(=O)NBr | 56.4 |
| CONC(=O)[N]Br | CONC(=O)[N-]Br | 72.9 |